**Calculated conformers of CC(C)C#C[C@@H]1CSC[C@H]2NCCCC[C@H]12 (isolated molecules, atoms numbered as in the SMILES, hydrogens last, ±0.1 kcal/mol)**

| conformer | shape | energy above the lowest (kcal/mol) |
| --- | --- | --- |
| 1 | C5 on C6 axial; N11 on C10 equatorial; C15 on C16 equatorial | 0.00 |
| 2 | differs in other angles | 4.74 |
| 3 | differs in other angles | 5.02 |
| 4 | differs in other angles | 5.98 |
| 5 | differs in other angles | 6.25 |